## Bond lengths and angles of O=C1O[C@H](S)C[C@H]1C1CC1 (calculated, gas phase, atoms numbered as in the SMILES, hydrogens last)

{"bond": "O1=C2", "length_angstrom": 1.192}
{"bond": "C2-O3", "length_angstrom": 1.368}
{"bond": "O3-C4", "length_angstrom": 1.427}
{"bond": "C4-S5", "length_angstrom": 1.815}
{"bond": "C4-C6", "length_angstrom": 1.526}
{"bond": "C6-C7", "length_angstrom": 1.525}
{"bond": "C7-C8", "length_angstrom": 1.499}
{"bond": "C8-C9", "length_angstrom": 1.497}
{"bond": "C9-C10", "length_angstrom": 1.504}
{"bond": "C7-C2", "length_angstrom": 1.522}
{"bond": "C10-C8", "length_angstrom": 1.504}

{"angle": "O1-C2-O3", "value_degrees": 121.9}
{"angle": "O1-C2-C7", "value_degrees": 128.7}
{"angle": "O3-C2-C7", "value_degrees": 109.4}
{"angle": "C2-O3-C4", "value_degrees": 110.5}
{"angle": "O3-C4-S5", "value_degrees": 111.7}
{"angle": "O3-C4-C6", "value_degrees": 105.3}
{"angle": "S5-C4-C6", "value_degrees": 109.1}
{"angle": "C4-C6-C7", "value_degrees": 102.2}
{"angle": "C6-C7-C8", "value_degrees": 115.9}
{"angle": "C6-C7-C2", "value_degrees": 102.4}
{"angle": "C8-C7-C2", "value_degrees": 113.0}
{"angle": "C7-C8-C9", "value_degrees": 119.3}
{"angle": "C7-C8-C10", "value_degrees": 118.9}
{"angle": "C9-C8-C10", "value_degrees": 60.1}